**Computed conformers (gas phase, atoms numbered as in the SMILES, hydrogens last, ±0.4 kJ/mol)**

FC(F)(F)OCCCCc1ccccc1

conformer: shape | relative energy (kJ/mol)
1: F1-C2-O5-C6 -179°; C2-O5-C6-C7 -177°; O5-C6-C7-C8 63°; C6-C7-C8-C9 179°; C7-C8-C9-C10 -64° | 0.0
2: F1-C2-O5-C6 60°; C2-O5-C6-C7 -177°; O5-C6-C7-C8 56°; C6-C7-C8-C9 56°; C7-C8-C9-C10 56° | 0.2
3: F1-C2-O5-C6 60°; C2-O5-C6-C7 176°; O5-C6-C7-C8 -63°; C6-C7-C8-C9 -175°; C7-C8-C9-C10 -61° | 1.4
4: F1-C2-O5-C6 60°; C2-O5-C6-C7 179°; O5-C6-C7-C8 -64°; C6-C7-C8-C9 -179°; C7-C8-C9-C10 179° | 1.7
5: F1-C2-O5-C6 180°; C2-O5-C6-C7 179°; O5-C6-C7-C8 -178°; C6-C7-C8-C9 -180°; C7-C8-C9-C10 64° | 2.0

O=C(O)C[SiH2]c1ccccc1

1: O1-C2-O3-H12 -2°; O1-C2-C4-Si5 69°; C2-C4-Si5-C6 46°; C4-Si5-C6-C7 99° | 0.0
2: O1-C2-O3-H12 1°; O1-C2-C4-Si5 -86°; C2-C4-Si5-C6 84°; C4-Si5-C6-C7 -36° | 0.3
3: O1-C2-O3-H12 0°; O1-C2-C4-Si5 106°; C2-C4-Si5-C6 -48°; C4-Si5-C6-C7 -29° | 1.1
4: O1-C2-O3-H12 -1°; O1-C2-C4-Si5 87°; C2-C4-Si5-C6 174°; C4-Si5-C6-C7 -77° | 2.0